Bonds broken and formed, computed (gas phase, 298.15 K, bond dissociation enthalpies in kcal/mol, ±0.6 kcal/mol):

CCc1cccc(C(=O)OCOC(C)=O)c1 + hydrogen bromide (Br) -> CC(=O)OBr + CCc1cccc(C(=O)OC)c1; broken O-C in CCc1cccc(C(=O)OCOC(C)=O)c1 89.6, Br-H in hydrogen bromide (Br) 87.2; formed O-Br in CC(=O)OBr 42.5, C-H in CCc1cccc(C(=O)OC)c1 99.1; ΔH 176.8 - 141.6 = 35.2 kcal/mol